Computed reaction energies (isolated molecules, 298.15 K, from a machine-learned potential, ±4 kJ/mol)

reaction: reaction enthalpy (kJ/mol)
O=C(c1nnns1)C1CSCC1[N+](=O)[O-] + water, O = O=[N+]([O-])C1CSCC1C(O)(O)c1nnns1: -22.7
O=C(c1nnns1)C1CSCC1[N+](=O)[O-] + methylamine, CN = CN=C(c1nnns1)C1CSCC1[N+](=O)[O-] + water, O: -11.3
O=C(c1nnns1)C1CSCC1[N+](=O)[O-] + methane, C = CC1CSCC1[N+](=O)[O-] + O=Cc1nnns1: 35.9
O=C(c1nnns1)C1CSCC1[N+](=O)[O-] + hydrogen peroxide, OO = O=C(c1nnns1)C1CS(=O)CC1[N+](=O)[O-] + water, O: -217.0
CC(C)(C)C=Cc1cccc(CC(=O)O)c1 + chlorine, ClCl = CC(C)(C)C=Cc1cc(CC(=O)O)ccc1Cl + hydrogen chloride, Cl: -121.8
CC(C)(C)C=Cc1cccc(CC(=O)O)c1 + hydrogen bromide, Br = CC(C)(C)C(Br)Cc1cccc(CC(=O)O)c1: -60.4
CC(C)(C)C=Cc1cccc(CC(=O)O)c1 + bromine, BrBr = CC(C)(C)C(Br)C(Br)c1cccc(CC(=O)O)c1: -91.9
CC(C)(C)C=Cc1cccc(CC(=O)O)c1 + nitric acid, O[N+](=O)[O-] = CC(C)(C)C=Cc1cc(CC(=O)O)ccc1[N+](=O)[O-] + water, O: -115.7
N#CC(N)(CCC(=O)O)c1ccncc1 + methane, C = acetonitrile, CC#N + NC(CCC(=O)O)c1ccncc1: 3.7
N#CC(N)(CCC(=O)O)c1ccncc1 + nitric acid, O[N+](=O)[O-] = N#CC(N)(CCC(=O)O)c1ccncc1[N+](=O)[O-] + water, O: -89.4
N#CC(N)(CCC(=O)O)c1ccncc1 + chlorine, ClCl = N#CC(N)(CCC(=O)O)c1ccncc1Cl + hydrogen chloride, Cl: -100.6
N#CC(N)(CCC(=O)O)c1ccncc1 + chlorine, ClCl = N#CC(N)(CCC(=O)O)c1ccnc(Cl)c1 + hydrogen chloride, Cl: -127.8
2-trifluoromethoxyfuran, FC(F)(F)Oc1ccco1 + chlorine, ClCl = FC(F)(F)Oc1occc1Cl + hydrogen chloride, Cl: -95.3
2-trifluoromethoxyfuran, FC(F)(F)Oc1ccco1 + nitric acid, O[N+](=O)[O-] = O=[N+]([O-])c1ccc(OC(F)(F)F)o1 + water, O: -100.4
2-trifluoromethoxyfuran, FC(F)(F)Oc1ccco1 + chlorine, ClCl = FC(F)(F)Oc1cc(Cl)co1 + hydrogen chloride, Cl: -106.3
2-trifluoromethoxyfuran, FC(F)(F)Oc1ccco1 + nitric acid, O[N+](=O)[O-] = O=[N+]([O-])c1coc(OC(F)(F)F)c1 + water, O: -107.2
C=C(C(=O)O)C1CC1 + hydrogen bromide, Br = O=C(O)C(CBr)C1CC1: -62.3
C=C(C(=O)O)C1CC1 = vinylcyclopropane, C=CC1CC1 + carbon dioxide, O=C=O: -17.6
C=C(C(=O)O)C1CC1 + hydrogen, [H][H] = C=C(CCC)C(=O)O: -153.7
C=C(C(=O)O)C1CC1 + methane, C = acrylic acid, C=CC(=O)O + methylcyclopropane, CC1CC1: 23.3